Reaction thermochemistry (calculated, gas phase, 298.15 K, from a machine-learned potential, ±2 kJ/mol):

{"reaction": "C=Cc1nc(Br)cs1 + bromine (BrBr) -> BrCC(Br)c1nc(Br)cs1", "delta_h_kj_per_mol": -103}
{"reaction": "C=Cc1nc(Br)cs1 + chlorine (ClCl) -> C=Cc1nc(Br)c(Cl)s1 + hydrogen chloride (Cl)", "delta_h_kj_per_mol": -100}
{"reaction": "C=Cc1nc(Br)cs1 + hydrogen chloride (Cl) -> CC(Cl)c1nc(Br)cs1", "delta_h_kj_per_mol": -56}
{"reaction": "C=Cc1nc(Br)cs1 + hydrogen chloride (Cl) -> C=Cc1nc(Cl)cs1 + hydrogen bromide (Br)", "delta_h_kj_per_mol": 4}